Conformers (computed, isolated molecules, atoms numbered as in the SMILES, hydrogens last, from a machine-learned potential, ±0.1 kcal/mol)

C[C@@](CC#N)(CC(F)F)c1cnc(NO)c(Br)c1

conformer,shape,relative energy (kcal/mol)
1,C1-C2-C3-C4 176°; C1-C2-C6-C7 68°; C2-C6-C7-F8 171°; C1-C2-C10-C11 12°; N12-C13-N14-O15 16°; hydrogen bond O15-H···N12 1.92 Å,0.00
2,C1-C2-C3-C4 -64°; C1-C2-C6-C7 171°; C2-C6-C7-F8 63°; C1-C2-C10-C11 -25°; N12-C13-N14-O15 15°; hydrogen bond O15-H···N12 1.92 Å,0.41
3,C1-C2-C3-C4 -62°; C1-C2-C6-C7 68°; C2-C6-C7-F8 -72°; C1-C2-C10-C11 -179°; N12-C13-N14-O15 16°; hydrogen bond O15-H···N12 1.93 Å,0.46
4,C1-C2-C3-C4 60°; C1-C2-C6-C7 69°; C2-C6-C7-F8 -71°; C1-C2-C10-C11 -178°; N12-C13-N14-O15 -16°; hydrogen bond O15-H···N12 1.93 Å,0.51
5,C1-C2-C3-C4 -64°; C1-C2-C6-C7 -50°; C2-C6-C7-F8 179°; C1-C2-C10-C11 177°; N12-C13-N14-O15 -15°; hydrogen bond O15-H···N12 1.92 Å,1.07

C[C@H](CC#N)C(=O)N(c1nnsn1)[C@@H](C)F

conformer,shape,relative energy (kcal/mol)
1,C1-C2-C3-C4 179°; C1-C2-C6-O7 71°; C2-C6-N8-C9 12°; C6-N8-C9-N10 43°; C6-N8-C14-C15 102°,0.00
2,C1-C2-C3-C4 179°; C1-C2-C6-O7 75°; C2-C6-N8-C9 11°; C6-N8-C9-N10 -141°; C6-N8-C14-C15 102°,0.65
3,C1-C2-C3-C4 63°; C1-C2-C6-O7 82°; C2-C6-N8-C9 2°; C6-N8-C9-N10 -133°; C6-N8-C14-C15 97°,0.87
4,C1-C2-C3-C4 -50°; C1-C2-C6-O7 113°; C2-C6-N8-C9 -12°; C6-N8-C9-N10 -48°; C6-N8-C14-C15 141°,1.65
5,C1-C2-C3-C4 -72°; C1-C2-C6-O7 5°; C2-C6-N8-C9 17°; C6-N8-C9-N10 40°; C6-N8-C14-C15 103°,2.11

C[C@@H](CC#N)[C@@]1(C=O)CO[C@@H]2c3[nH]cnc3C[C@@H]2C1

conformer,shape,relative energy (kcal/mol)
1,C1-C2-C3-C4 -62°; C1-C2-C6-C7 67°; C2-C6-C7-O8 -113°,0.00
2,C1-C2-C3-C4 61°; C1-C2-C6-C7 72°; C2-C6-C7-O8 -116°,0.07
3,C1-C2-C3-C4 57°; C1-C2-C6-C7 69°; C2-C6-C7-O8 78°,0.35
4,C1-C2-C3-C4 -60°; C1-C2-C6-C7 167°; C2-C6-C7-O8 -10°,0.56
5,C1-C2-C3-C4 65°; C1-C2-C6-C7 79°; C2-C6-C7-O8 -94°,0.85

C[C@@H](CC#N)[C@@]12CC[C@@H](OC(F)(F)F)[C@]1(/C=N/O)[C@](F)(C(N)=O)O2

conformer,shape,relative energy (kcal/mol)
1,C1-C2-C3-C4 -63°; C1-C2-C6-C7 52°; C8-C9-O10-C11 -108°; C9-O10-C11-F12 -63°; C9-C15-C16-N17 -89°,0.00
2,C1-C2-C3-C4 -63°; C1-C2-C6-C7 -61°; C8-C9-O10-C11 -99°; C9-O10-C11-F12 179°; C9-C15-C16-N17 -25°,0.17
3,C1-C2-C3-C4 -156°; C1-C2-C6-C7 -42°; C8-C9-O10-C11 -123°; C9-O10-C11-F12 -60°; C9-C15-C16-N17 103°,1.89
4,C1-C2-C3-C4 50°; C1-C2-C6-C7 50°; C8-C9-O10-C11 -107°; C9-O10-C11-F12 -63°; C9-C15-C16-N17 -89°,1.94
5,C1-C2-C3-C4 -163°; C1-C2-C6-C7 -56°; C8-C9-O10-C11 -99°; C9-O10-C11-F12 -61°; C9-C15-C16-N17 -41°,2.43